Electron affinities of radicals, computed (isolated molecules, 298.15 K, machine-learned potential, ±2 kJ/mol):

{"radical": "FC(F)(F)C1CCCC(c2ccccc2)[N]1", "anion": "FC(F)(F)C1CCCC(c2ccccc2)[N-]1", "electron_affinity_kj_per_mol": 162.3}
{"radical": "FC(F)(F)C1CCCC[N]1", "anion": "FC(F)(F)C1CCCC[N-]1", "electron_affinity_kj_per_mol": 129.4}